**Conformers of O=C1[C@H](B(O)O)CC[C@@H]1[C@H]1CO1 (calculated, isolated molecules, atoms numbered as in the SMILES, hydrogens last, from a machine-learned potential, ±0.4 kJ/mol)**

conformer: shape | relative energy (kJ/mol)
1: C2-C3-B4-O5 -155°; C3-B4-O5-H14 -179°; C3-B4-O6-H15 -4°; C8-C9-C10-C11 -18°; hydrogen bond O6-H···O1 1.95 Å | 0.00
2: C2-C3-B4-O5 37°; C3-B4-O5-H14 -6°; C3-B4-O6-H15 -178°; C8-C9-C10-C11 -27°; hydrogen bond O5-H···O1 2.03 Å | 1.02
3: C2-C3-B4-O5 -145°; C3-B4-O5-H14 -178°; C3-B4-O6-H15 -6°; C8-C9-C10-C11 83°; hydrogen bond O6-H···O1 2.00 Å | 3.64
4: C2-C3-B4-O5 26°; C3-B4-O5-H14 -4°; C3-B4-O6-H15 1°; C8-C9-C10-C11 -19°; hydrogen bond O5-H···O1 1.96 Å | 12.44
5: C2-C3-B4-O5 -73°; C3-B4-O5-H14 177°; C3-B4-O6-H15 -176°; C8-C9-C10-C11 95° | 37.33